## Electron affinities of radicals, calculated (gas phase, 298.15 K, from a machine-learned potential, ±0.5 kcal/mol)

{"radical": "[CH2]S(=O)(=O)C=CCCO", "anion": "[CH2-]S(=O)(=O)C=CCCO", "electron_affinity_kcal_per_mol": 59.0}
{"radical": "CS(=O)(=O)C=CCC[O]", "anion": "CS(=O)(=O)C=CCC[O-]", "electron_affinity_kcal_per_mol": 59.7}